Computed conformers (isolated molecules, atoms numbered as in the SMILES, hydrogens last, ±0.1 kcal/mol)

CN(/C=C\C(C)(C)C)COc1ccccc1

{"conformer": "1", "shape": "C1-N2-C3-C4 -150°; C3-C4-C5-C6 -103°; C1-N2-C9-O10 -63°; N2-C9-O10-C11 -178°; C9-O10-C11-C12 -2°", "energy_above_the_lowest_kcal_per_mol": 0.00}
{"conformer": "2", "shape": "C1-N2-C3-C4 -148°; C3-C4-C5-C6 -104°; C1-N2-C9-O10 -62°; N2-C9-O10-C11 178°; C9-O10-C11-C12 -176°", "energy_above_the_lowest_kcal_per_mol": 0.01}
{"conformer": "3", "shape": "C1-N2-C3-C4 81°; C3-C4-C5-C6 -102°; C1-N2-C9-O10 62°; N2-C9-O10-C11 -179°; C9-O10-C11-C12 -1°", "energy_above_the_lowest_kcal_per_mol": 0.31}
{"conformer": "4", "shape": "C1-N2-C3-C4 -151°; C3-C4-C5-C6 -101°; C1-N2-C9-O10 -47°; N2-C9-O10-C11 -85°; C9-O10-C11-C12 0°", "energy_above_the_lowest_kcal_per_mol": 0.68}

NS(=O)(=O)c1cc([C@H](O)CCO)ncc1C(=O)Nc1ccsn1

{"conformer": "1", "shape": "H24-N1-S2-O3 128°; N1-S2-C5-C6 9°; C6-C7-C8-O9 -167°; C7-C8-O9-H28 -13°; C7-C8-C10-C11 179°; hydrogen bond O9-H···N13 1.97 Å; hydrogen bond O12-H···O9 1.98 Å; hydrogen bond N18-H···O4 2.08 Å", "energy_above_the_lowest_kcal_per_mol": 0.00}
{"conformer": "2", "shape": "H24-N1-S2-O3 34°; N1-S2-C5-C6 -108°; C6-C7-C8-O9 -151°; C7-C8-O9-H28 -31°; C7-C8-C10-C11 -61°; hydrogen bond N1-H···O17 2.07 Å; hydrogen bond O9-H···N13 2.10 Å", "energy_above_the_lowest_kcal_per_mol": 0.57}
{"conformer": "3", "shape": "H24-N1-S2-O3 130°; N1-S2-C5-C6 -108°; C6-C7-C8-O9 -169°; C7-C8-O9-H28 -9°; C7-C8-C10-C11 -178°; hydrogen bond N1-H···N23 2.23 Å; hydrogen bond O9-H···N13 1.98 Å", "energy_above_the_lowest_kcal_per_mol": 0.59}
{"conformer": "4", "shape": "H24-N1-S2-O3 -2°; N1-S2-C5-C6 -106°; C6-C7-C8-O9 25°; C7-C8-O9-H28 -178°; C7-C8-C10-C11 -74°; hydrogen bond N1-H···N23 2.28 Å", "energy_above_the_lowest_kcal_per_mol": 1.68}
{"conformer": "5", "shape": "H24-N1-S2-O3 -2°; N1-S2-C5-C6 8°; C6-C7-C8-O9 -174°; C7-C8-O9-H28 3°; C7-C8-C10-C11 71°; hydrogen bond O9-H···N13 1.98 Å; hydrogen bond N18-H···O4 2.07 Å", "energy_above_the_lowest_kcal_per_mol": 1.77}

C[S@](=O)/C=C\C(=O)CCC(=O)O

{"conformer": "1", "shape": "C1-S2-C4-C5 -87°; C4-C5-C6-O7 11°; C5-C6-C8-C9 -172°; C6-C8-C9-C10 67°; C8-C9-C10-O11 13°", "energy_above_the_lowest_kcal_per_mol": 0.00}
{"conformer": "2", "shape": "C1-S2-C4-C5 -89°; C4-C5-C6-O7 16°; C5-C6-C8-C9 169°; C6-C8-C9-C10 -67°; C8-C9-C10-O11 -13°", "energy_above_the_lowest_kcal_per_mol": 0.56}
{"conformer": "3", "shape": "C1-S2-C4-C5 -90°; C4-C5-C6-O7 16°; C5-C6-C8-C9 179°; C6-C8-C9-C10 180°; C8-C9-C10-O11 -1°", "energy_above_the_lowest_kcal_per_mol": 1.12}

FCC#CCCCl

{"conformer": "1", "shape": "C4-C5-C6-Cl7 -180°", "energy_above_the_lowest_kcal_per_mol": 0.00}
{"conformer": "2", "shape": "C4-C5-C6-Cl7 -66°", "energy_above_the_lowest_kcal_per_mol": 0.53}

13
FCC#CCCCl conformer 1, 0.00 kcal/mol
F 0.1814 2.8680 -1.6927
C -0.4029 2.7133 -0.4465
C -0.3010 1.3301 0.0030
C -0.2352 0.1934 0.3995
C -0.1288 -1.2014 0.8220
C 0.5852 -2.0208 -0.2428
Cl 0.6993 -3.7231 0.2742
H -1.4461 3.0134 -0.5300
H 0.1082 3.3812 0.2447
H 0.4208 -1.2695 1.7602
H -1.1210 -1.6176 0.9935
H 1.5972 -1.6631 -0.4026
H 0.0430 -2.0040 -1.1826

13
FCC#CCCCl conformer 2, 0.53 kcal/mol
F 0.7191 -3.4425 -0.1981
C 0.7536 -2.4974 0.8155
C 0.1129 -1.2588 0.3944
C -0.4139 -0.2232 0.0744
C -1.0267 1.0345 -0.3408
C -0.0085 2.0840 -0.7546
Cl 0.9897 2.6003 0.6286
H 1.7977 -2.3206 1.0678
H 0.2422 -2.9200 1.6785
H -1.6462 1.4273 0.4656
H -1.6838 0.8465 -1.1926
H 0.6703 1.6976 -1.5081
H -0.5066 2.9722 -1.1306

O=C1CCCC[C@H]1S

{"conformer": "1", "shape": "C6-C7-S8-H18 121°", "energy_above_the_lowest_kcal_per_mol": 0.00}
{"conformer": "2", "shape": "C6-C7-S8-H18 -177°", "energy_above_the_lowest_kcal_per_mol": 0.07}
{"conformer": "3", "shape": "C6-C7-S8-H18 -58°", "energy_above_the_lowest_kcal_per_mol": 1.02}
{"conformer": "4", "shape": "C6-C7-S8-H18 54°", "energy_above_the_lowest_kcal_per_mol": 1.19}
{"conformer": "5", "shape": "C6-C7-S8-H18 -66°", "energy_above_the_lowest_kcal_per_mol": 1.96}

18
O=C1CCCC[C@H]1S conformer 1, 0.00 kcal/mol
O 2.2770 0.7598 -0.7222
C 1.2145 0.1938 -0.6032
C 1.0830 -1.1481 0.0772
C 0.0779 -1.0778 1.2314
C -1.2593 -0.5234 0.7583
C -1.0824 0.8432 0.1070
C -0.1105 0.7738 -1.0809
S 0.0711 2.3737 -1.9047
H 0.7266 -1.8677 -0.6650
H 2.0696 -1.4588 0.4124
H 0.4811 -0.4325 2.0155
H -0.0444 -2.0695 1.6661
H -1.7067 -1.2144 0.0379
H -1.9525 -0.4455 1.5961
H -2.0374 1.2340 -0.2430
H -0.6907 1.5618 0.8307
H -0.5124 0.0607 -1.8063
H 1.3955 2.4369 -1.7074

18
O=C1CCCC[C@H]1S conformer 2, 0.07 kcal/mol
O 1.8902 -1.8251 -0.0882
C 0.9145 -1.1066 -0.0716
C 0.0818 -0.8261 -1.2996
C -0.1882 0.6724 -1.4588
C -0.8038 1.2548 -0.1924
C 0.1247 1.0411 0.9980
C 0.4728 -0.4331 1.2162
S -1.0002 -1.3006 1.8592
H 0.5989 -1.2476 -2.1586
H -0.8691 -1.3504 -1.1784
H -0.8409 0.8354 -2.3159
H 0.7522 1.1878 -1.6721
H -0.9897 2.3215 -0.3185
H -1.7700 0.7816 -0.0028
H -0.3044 1.4495 1.9138
H 1.0617 1.5743 0.8172
H 1.2745 -0.5397 1.9427
H -0.4049 -2.4894 2.0097

18
O=C1CCCC[C@H]1S conformer 3, 1.02 kcal/mol
O -1.3274 -1.1643 1.9234
C -0.5417 -0.8765 1.0503
C -0.4944 -1.5871 -0.2816
C -0.6373 -0.5846 -1.4310
C 0.4014 0.5234 -1.3165
C 0.2796 1.2418 0.0236
C 0.4505 0.2642 1.1924
S 0.2156 1.0259 2.8194
H -1.2777 -2.3415 -0.2932
H 0.4734 -2.0900 -0.3633
H -1.6377 -0.1460 -1.3989
H -0.5476 -1.1052 -2.3839
H 1.4036 0.0955 -1.4123
H 0.2826 1.2392 -2.1300
H -0.7024 1.7126 0.1093
H 1.0236 2.0342 0.1086
H 1.4510 -0.1742 1.1408
H 1.1849 1.9326 2.6429

18
O=C1CCCC[C@H]1S conformer 4, 1.19 kcal/mol
O 2.6702 0.3225 0.3821
C 1.5263 0.1931 0.0085
C 0.6416 1.3625 -0.3524
C -0.6703 1.3051 0.4382
C -1.3752 -0.0338 0.2488
C -0.4716 -1.1898 0.6621
C 0.8712 -1.1766 -0.0713
S 0.7719 -1.7192 -1.8084
H 0.4243 1.3106 -1.4224
H 1.1954 2.2790 -0.1638
H -0.4521 1.4501 1.4994
H -1.3178 2.1265 0.1324
H -2.2914 -0.0628 0.8387
H -1.6778 -0.1472 -0.7954
H -0.9594 -2.1505 0.5002
H -0.2622 -1.1045 1.7326
H 1.5638 -1.8895 0.3734
H -0.1871 -0.8753 -2.2026

O[C@H]1CCC=C1C1CCC1

{"conformer": "1", "shape": "H11-O1-C2-C3 -67°; C5-C6-C7-C8 -113°", "energy_above_the_lowest_kcal_per_mol": 0.00}
{"conformer": "2", "shape": "H11-O1-C2-C3 176°; C5-C6-C7-C8 8°", "energy_above_the_lowest_kcal_per_mol": 0.91}
{"conformer": "3", "shape": "H11-O1-C2-C3 -67°; C5-C6-C7-C8 122°", "energy_above_the_lowest_kcal_per_mol": 1.51}
{"conformer": "4", "shape": "H11-O1-C2-C3 -59°; C5-C6-C7-C8 -7°", "energy_above_the_lowest_kcal_per_mol": 1.58}
{"conformer": "5", "shape": "H11-O1-C2-C3 76°; C5-C6-C7-C8 -44°", "energy_above_the_lowest_kcal_per_mol": 2.32}